**Calculated enthalpies of homolysis (gas phase, 298.15 K, some bonds left out, ±0.02 eV)**

CC(=O)NC(O)C(=O)OCC(=O)O:

bond  radicals formed                                     enthalpy of homolysis (eV)
C-C   methyl radical ([CH3]) + O=[C]NC(O)C(=O)OCC(=O)O    4.014
C-N   acetyl radical (C[C]=O) + [NH]C(O)C(=O)OCC(=O)O     4.231
C-N   CC([NH])=O + O=C(O)COC(=O)[CH]O                     3.630
C-O   CC(=O)N[CH]C(=O)OCC(=O)O + hydroxyl radical ([OH])  3.545
C-C   CC(=O)N[CH]O + O=[C]OCC(=O)O                        3.756
C-O   CC(=O)NC(O)[C]=O + [O]CC(=O)O                       4.450
C-O   CC(=O)NC(O)C([O])=O + [CH2]C(=O)O                   3.669
C-C   [CH2]OC(=O)C(O)NC(C)=O + O=[C]O                     3.904
C-O   CC(=O)NC(O)C(=O)OC[C]=O + hydroxyl radical ([OH])   4.775
C-H   [CH2]C(=O)NC(O)C(=O)OCC(=O)O + hydrogen atom ([H])  4.282
N-H   CC(=O)[N]C(O)C(=O)OCC(=O)O + hydrogen atom ([H])    4.802
C-H   CC(=O)N[C](O)C(=O)OCC(=O)O + hydrogen atom ([H])    3.441
O-H   CC(=O)NC([O])C(=O)OCC(=O)O + hydrogen atom ([H])    4.789
C-H   CC(=O)NC(O)C(=O)O[CH]C(=O)O + hydrogen atom ([H])   4.130
O-H   CC(=O)NC(O)C(=O)OCC([O])=O + hydrogen atom ([H])    4.875

CSc1nc2ccccc2o1:

bond  radicals formed                            enthalpy of homolysis (eV)
C-S   methyl radical ([CH3]) + [S]c1nc2ccccc2o1  3.067
C-S   C[S] + [c]1nc2ccccc2o1                     4.104
C-H   [CH2]Sc1nc2ccccc2o1 + hydrogen atom ([H])  4.175
C-H   CSc1nc2[c]cccc2o1 + hydrogen atom ([H])    4.978
C-H   CSc1nc2c[c]ccc2o1 + hydrogen atom ([H])    4.912
C-H   CSc1nc2cc[c]cc2o1 + hydrogen atom ([H])    4.915
C-H   CSc1nc2ccc[c]c2o1 + hydrogen atom ([H])    4.990

C#Cc1ccc(OC)cn1:

bond  radicals formed                            enthalpy of homolysis (eV)
C-C   [C]#C + COc1cc[c]nc1                       5.813
C-O   C#Cc1cc[c]cn1 + methoxy radical (C[O])     4.430
C-O   C#Cc1ccc([O])cn1 + methyl radical ([CH3])  2.782
C-H   [C]#Cc1ccc(OC)cn1 + hydrogen atom ([H])    5.673
C-H   C#Cc1[c]cc(OC)cn1 + hydrogen atom ([H])    4.911
C-H   C#Cc1c[c]c(OC)cn1 + hydrogen atom ([H])    4.872
C-H   C#Cc1ccc(O[CH2])cn1 + hydrogen atom ([H])  4.252
C-H   C#Cc1ccc(OC)[c]n1 + hydrogen atom ([H])    4.575

Cc1ccc(C=CC2CC2OC(F)(F)F)cc1:

bond  radicals formed                                         enthalpy of homolysis (eV)
C-C   methyl radical ([CH3]) + FC(F)(F)OC1CC1C=Cc1cc[c]cc1    4.494
C-C   Cc1cc[c]cc1 + [CH]=CC1CC1OC(F)(F)F                      5.121
C-C   [CH]=Cc1ccc(C)cc1 + FC(F)(F)OC1[CH]C1                   4.819
C-O   Cc1ccc(C=CC2[CH]C2)cc1 + [O]C(F)(F)F                    4.647
C-F   Cc1ccc(C=CC2CC2O[C](F)F)cc1 + fluorine atom ([F])       5.564
C-H   [CH2]c1ccc(C=CC2CC2OC(F)(F)F)cc1 + hydrogen atom ([H])  3.822
C-H   Cc1[c]cc(C=CC2CC2OC(F)(F)F)cc1 + hydrogen atom ([H])    4.877
C-H   Cc1c[c]c(C=CC2CC2OC(F)(F)F)cc1 + hydrogen atom ([H])    4.852
C-H   Cc1ccc([C]=CC2CC2OC(F)(F)F)cc1 + hydrogen atom ([H])    4.507
C-H   Cc1ccc(C=[C]C2CC2OC(F)(F)F)cc1 + hydrogen atom ([H])    4.654
C-H   Cc1ccc(C=C[C]2CC2OC(F)(F)F)cc1 + hydrogen atom ([H])    3.956
C-H   Cc1ccc(C=CC2[CH]C2OC(F)(F)F)cc1 + hydrogen atom ([H])   4.726
C-H   Cc1ccc(C=CC2C[C]2OC(F)(F)F)cc1 + hydrogen atom ([H])    4.598

CSC(Br)NC(=O)c1ccccc1:

bond  radicals formed                                  enthalpy of homolysis (eV)
C-S   methyl radical ([CH3]) + O=C(NC([S])Br)c1ccccc1  3.187
C-S   C[S] + O=C(N[CH]Br)c1ccccc1                      2.940
C-Br  CS[CH]NC(=O)c1ccccc1 + bromine atom ([Br])       2.609
C-N   CS[CH]Br + [NH]C(=O)c1ccccc1                     3.789
C-N   CSC([NH])Br + O=[C]c1ccccc1                      4.089
C-C   CSC(Br)N[C]=O + phenyl radical ([c]1ccccc1)      4.447
C-H   [CH2]SC(Br)NC(=O)c1ccccc1 + hydrogen atom ([H])  4.132
C-H   CS[C](Br)NC(=O)c1ccccc1 + hydrogen atom ([H])    4.103
N-H   CSC(Br)[N]C(=O)c1ccccc1 + hydrogen atom ([H])    4.589
C-H   CSC(Br)NC(=O)c1[c]cccc1 + hydrogen atom ([H])    4.813
C-H   CSC(Br)NC(=O)c1c[c]ccc1 + hydrogen atom ([H])    4.900
C-H   CSC(Br)NC(=O)c1cc[c]cc1 + hydrogen atom ([H])    4.899

OCCc1cccc(Cc2cccs2)c1:

bond  radicals formed                                     enthalpy of homolysis (eV)
C-O   hydroxyl radical ([OH]) + [CH2]Cc1cccc(Cc2cccs2)c1  4.180
C-C   [CH2]O + [CH2]c1cccc(Cc2cccs2)c1                    3.315
C-C   [CH2]CO + [c]1cccc(Cc2cccs2)c1                      4.544
C-C   OCCc1c[c]ccc1 + [CH2]c1cccs1                        3.845
C-C   [CH2]c1cccc(CCO)c1 + [c]1cccs1                      4.176
O-H   [O]CCc1cccc(Cc2cccs2)c1 + hydrogen atom ([H])       4.624
C-H   O[CH]Cc1cccc(Cc2cccs2)c1 + hydrogen atom ([H])      4.134
C-H   OC[CH]c1cccc(Cc2cccs2)c1 + hydrogen atom ([H])      3.923
C-H   OCCc1[c]ccc(Cc2cccs2)c1 + hydrogen atom ([H])       4.894
C-H   OCCc1c[c]cc(Cc2cccs2)c1 + hydrogen atom ([H])       4.880
C-H   OCCc1cc[c]c(Cc2cccs2)c1 + hydrogen atom ([H])       4.901
C-H   OCCc1cccc([CH]c2cccs2)c1 + hydrogen atom ([H])      3.450
C-H   OCCc1cccc(Cc2[c]ccs2)c1 + hydrogen atom ([H])       5.000
C-H   OCCc1cccc(Cc2c[c]cs2)c1 + hydrogen atom ([H])       5.001
C-H   OCCc1cccc(Cc2cc[c]s2)c1 + hydrogen atom ([H])       5.101
C-H   OCCc1[c]c(Cc2cccs2)ccc1 + hydrogen atom ([H])       4.885

CC(C)(C)C1CCNc2ccc(NO)cc2C1:

bond  radicals formed                                          enthalpy of homolysis (eV)
C-C   methyl radical ([CH3]) + C[C](C)C1CCNc2ccc(NO)cc2C1      3.691
C-C   tert-butyl radical (C[C](C)C) + ONc1ccc2c(c1)C[CH]CCN2   3.574
C-N   CC(C)(C)C1CCNc2cc[c]cc2C1 + [NH]O                        3.641
N-O   CC(C)(C)C1CCNc2ccc([NH])cc2C1 + hydroxyl radical ([OH])  2.026
C-H   [CH2]C(C)(C)C1CCNc2ccc(NO)cc2C1 + hydrogen atom ([H])    4.383
C-H   CC(C)(C)[C]1CCNc2ccc(NO)cc2C1 + hydrogen atom ([H])      4.185
C-H   CC(C)(C)C1[CH]CNc2ccc(NO)cc2C1 + hydrogen atom ([H])     4.300
C-H   CC(C)(C)C1C[CH]Nc2ccc(NO)cc2C1 + hydrogen atom ([H])     4.052
N-H   CC(C)(C)C1CC[N]c2ccc(NO)cc2C1 + hydrogen atom ([H])      3.783
C-H   CC(C)(C)C1CCNc2[c]cc(NO)cc2C1 + hydrogen atom ([H])      4.886
C-H   CC(C)(C)C1CCNc2c[c]c(NO)cc2C1 + hydrogen atom ([H])      4.913
N-H   CC(C)(C)C1CCNc2ccc([N]O)cc2C1 + hydrogen atom ([H])      3.119
O-H   CC(C)(C)C1CCNc2ccc(N[O])cc2C1 + hydrogen atom ([H])      3.042
C-H   CC(C)(C)C1CCNc2ccc(NO)[c]c2C1 + hydrogen atom ([H])      4.895
C-H   CC(C)(C)C1[CH]c2cc(NO)ccc2NCC1 + hydrogen atom ([H])     3.890

CCc1coc(Br)n1:

bond  radicals formed                            enthalpy of homolysis (eV)
C-C   methyl radical ([CH3]) + [CH2]c1coc(Br)n1  3.435
C-C   ethyl radical ([CH2]C) + Brc1n[c]co1       4.828
C-Br  CCc1co[c]n1 + bromine atom ([Br])          3.641
C-H   [CH2]Cc1coc(Br)n1 + hydrogen atom ([H])    4.433
C-H   C[CH]c1coc(Br)n1 + hydrogen atom ([H])     3.835
C-H   CCc1[c]oc(Br)n1 + hydrogen atom ([H])      5.277